# Computed proton affinities (gas phase, 298.15 K, ±0.019 eV)

## C#CCNCC=O

ion formed	atom	proton affinity (eV)
C#CC[NH2+]CC=O	N	9.427

## C#CCNCCC

ion formed	atom	proton affinity (eV)
C#CC[NH2+]CCC	N	9.684

## C#CCNCF

ion formed	atom	proton affinity (eV)
C#CC[NH2+]CF	N	8.949